Vibrations of O=C(CC1CCC1)OC(=O)CC1CC1, C11H16O3 (calculated, isolated molecules, harmonic)

Frequencies (harmonic, cm-1): 18, 27, 36, 56, 83, 86, 101, 141, 181, 217, 229, 326, 338, 357, 407, 442, 544, 558, 609, 660, 741, 775, 778, 795, 817, 845, 874, 900, 909, 912, 916, 938, 969, 975, 989, 1025, 1055, 1063, 1078, 1087, 1131, 1134, 1144, 1155, 1170, 1201, 1206, 1225, 1232, 1259, 1260, 1272, 1272, 1280, 1297, 1347, 1359, 1418, 1440, 1458, 1460, 1478, 1484, 1491, 1519, 1523, 1808, 1876, 3037, 3042, 3051, 3053, 3068, 3070, 3083, 3083, 3114, 3128, 3139, 3144, 3150, 3181, 3232, 3245
Zero-point energy: 159.5 kcal/mol
Entropy at 298.15 K (vibrations below 60 cm^-1 counted as 60): 512.4 J/(mol K)
Rotational constants (GHz): 2.834, 0.228, 0.221